# Tautomeric equilibria (computed, isolated molecules, 298.15 K, ±0.02 eV)

tautomer A	tautomer B	ΔH (A to B) (eV)	ΔG (A to B) (eV)
CC(=O)Nc1cc(S)n[nH]1	C=C(O)Nc1cc(S)n[nH]1	1.171	1.175
CC(=O)Nc1cc(S)n[nH]1	C=C(O)NC1=NNC(=S)C1	1.210	1.250
CC(=O)Nc1cc(S)n[nH]1	C=C(O)N=C1CC(S)=NN1	1.527	1.548
CC(=O)Nc1cc(S)n[nH]1	CC(O)=Nc1cc(S)n[nH]1	0.473	0.493
NCC1CC(C(N)=O)OC1=O	N=C(O)C1CC(CN)C(=O)O1	0.551	0.565
NCC1CC(C(N)=O)OC1=O	NCC1=C(O)OC(C(N)=O)C1	0.896	0.906
NCC1CC(C(N)=O)OC1=O	NCC1CC(=C(N)O)OC1=O	1.130	1.118
NCC1CC(C(N)=O)OC1=O	NCC1=C(O)OC(=C(N)O)C1	2.029	2.016
CNc1ccc(C)s1	CN=C1CC=C(C)S1	0.171	0.149